Computed isomers (gas phase, 298.15 K)

C7H11N3O2 (±0.5 kcal/mol)

isomer	ΔH relative to the lowest isomer listed (kcal/mol)
CC(=O)Nc1nc(N(C)C)co1	0.0
CC(=O)Nc1cc(N(C)C)on1	20.5

C8H5F3N4O3 (±0.8 kcal/mol)

isomer	ΔH relative to the lowest isomer listed (kcal/mol)
CNc1ncnc(C(=O)OC(F)(F)F)c1OC#N	0.0
O=Cc1nnc(C/C=N/OC(F)(F)F)c(C=O)n1	53.9

C3H6N2O4 (±0.4 kcal/mol)

isomer	ΔH relative to the lowest isomer listed (kcal/mol)
O=C(O)NC(=O)NCO	0.0
NCN(C(=O)O)C(=O)O	1.8
COC(=O)N(N)C(=O)O	33.2
O=C(O)CNC(=O)NO	46.5
CC(=O)ONC(=O)NO	89.8
CC(=O)NCO[N+](=O)[O-]	115.6
COC[C@H](N=O)[N+](=O)[O-]	172.4

C6H7NO2 (±0.19 kcal/mol)

isomer	ΔH relative to the lowest isomer listed (kcal/mol)
CC#C/C=N\OC(C)=O	0.0
CC#C/C=N/OC(C)=O	0.1

C7H7F3O3 (±0.2 kcal/mol)

isomer	ΔH relative to the lowest isomer listed (kcal/mol)
CC(=O)O/C=C\C=C/OC(F)(F)F	0.0
CC(=O)O/C=C/C=C\OC(F)(F)F	0.3
CC(=O)O/C=C\C=C\OC(F)(F)F	0.6
CC(=O)O/C=C/C=C/OC(F)(F)F	1.0

C8H6F3N5O4S (±0.3 kcal/mol)

isomer	ΔH relative to the lowest isomer listed (kcal/mol)
NS(=O)(=O)/C(=C/n1cccc1OC(F)(F)F)c1nnno1	0.0
NS(=O)(=O)/C(=C\n1cccc1OC(F)(F)F)c1nnno1	1.2

C4H7NO3 (±0.18 kcal/mol)

isomer	ΔH relative to the lowest isomer listed (kcal/mol)
O=[N+]([O-])/C=C/CCO	0.0
O=[N+]([O-])/C=C\CCO	1.3

C7H8O2 (±0.19 kcal/mol)

isomer	ΔH relative to the lowest isomer listed (kcal/mol)
CC#CCC(=O)/C=C\O	0.0
CC#CCC(=O)/C=C/O	8.1